## Geometry, computed (isolated molecules, Å, at the energy minimum)

30
C8H16O5S
C 1.786 -3.606 1.566
H -2.208 1.623 0.512
H 0.605 1.284 -2.703
H -0.582 2.339 0.665
H 0.918 0.342 -1.252
C 0.493 1.276 -1.619
S 1.053 -2.233 0.736
O 1.179 1.207 1.671
H -0.999 3.577 -1.463
H 2.295 -0.156 2.690
H -1.448 2.697 -2.924
H 2.703 -3.283 2.047
O 2.041 -1.629 -0.110
C 0.745 -1.081 2.119
C -1.768 0.217 -1.792
O -0.210 -2.640 0.196
H -2.829 0.310 -1.556
H 1.986 -4.334 0.784
C -1.542 2.708 -1.838
H -0.103 -1.487 2.670
H -1.668 0.165 -2.877
H -2.598 2.830 -1.594
C -0.983 1.411 -1.255
H 1.076 2.102 -1.209
H -1.402 -0.718 -1.370
O -0.748 0.287 0.914
C 0.414 0.285 1.536
O 1.875 -1.000 2.917
C -1.157 1.512 0.253
H 1.075 -4.005 2.284

Structure: CC(C)(C)COC(=O)[C@H](O)S(C)(=O)=O

7
CH3NO2
O -1.512 -0.677 1.772
H 0.649 -0.775 0.878
H -0.039 0.961 -1.459
C 0.031 -0.162 0.233
O -1.164 0.013 0.544
N 0.536 0.389 -0.868
H 1.500 0.252 -1.100

Structure: N/C=[O+]/[O-]

15
C4H8O3
H -2.015 -0.648 -0.000
O -2.253 1.116 -1.134
C 1.591 -0.670 1.693
C 0.432 0.482 0.029
C -1.786 -0.247 -0.985
H -2.185 -0.882 -1.774
O -0.924 1.490 -1.714
H 0.208 -0.268 -1.981
O 0.852 -0.776 0.497
H 1.882 -1.675 1.984
H 1.290 1.124 -0.205
H 0.987 -0.224 2.489
H 2.487 -0.061 1.549
C -0.378 0.242 -1.219
H -0.188 0.997 0.772

Structure: COC[C@H]1COO1

25
C11H10F2O2
C -0.940 3.264 -0.914
H -0.010 3.721 0.953
C -0.723 -2.693 2.627
H 1.962 -0.332 -2.124
H 1.472 1.718 0.852
H 0.196 -3.048 3.088
O 1.148 -0.959 1.582
H -0.338 -3.521 0.672
C -0.049 3.037 0.119
F -1.741 4.339 -0.854
F -1.723 -3.614 2.896
C 1.594 -0.174 -1.113
C 0.495 -1.574 0.768
C -0.575 -2.560 1.131
O 0.296 -2.156 -1.527
C -1.035 2.422 -2.008
H -1.003 -1.747 3.087
C 0.777 1.921 0.049
H -0.260 0.640 -2.907
H -1.745 2.637 -2.791
C 0.767 -1.376 -0.733
C 0.717 1.056 -1.042
H 2.430 -0.075 -0.423
H -1.513 -2.238 0.674
C -0.199 1.313 -2.062

Structure: O=C(CCF)C(=O)Cc1ccc(F)cc1

19
C7H9BrO2
C 2.305 -0.626 0.415
H 3.115 1.304 -0.335
C -2.403 -0.349 -0.183
C 2.350 0.869 0.288
C -0.122 0.157 0.165
H -0.082 0.248 1.254
H 2.074 1.456 1.151
C -1.037 -0.994 -0.242
C 1.259 0.095 -0.390
H 3.039 -1.207 -0.122
C -2.108 1.100 -0.543
O -0.793 1.338 -0.339
H -3.175 -0.774 -0.811
O -2.871 1.918 -0.958
H -0.825 -1.273 -1.277
Br -3.112 -0.357 1.634
H -0.930 -1.869 0.392
H 1.311 0.005 -1.467
H 2.005 -1.041 1.366

Structure: O=C1O[C@H](C2CC2)C[C@H]1Br

9
C2H4BrNO
N -1.735 -0.013 -0.239
C 0.780 0.138 -0.273
C -0.464 -0.190 0.512
H -0.567 0.430 1.403
H 0.898 -0.499 -1.142
H 0.812 1.177 -0.580
Br 2.333 -0.161 0.851
H -0.476 -1.228 0.850
O -1.580 0.347 -1.382

Structure: O=NCCBr